Effects of one substituent, computed (gas phase, 298.15 K, ±0.5 kcal/mol):

Bond dissociation enthalpy:

| substituent | molecule | product | bond dissociation enthalpy (kcal/mol) |
| --- | --- | --- | --- |
| vinyl | C=CCC(C)F | [CH2]C=C + C[CH]F | 76.6 |
| phenyl | CC(F)Cc1ccccc1 | C[CH]F + [CH2]c1ccccc1 | 79.4 |
| ethynyl | C#CCC(C)F | C#C[CH2] + C[CH]F | 80.2 |
| dimethylamino | CC(F)CN(C)C | C[CH]F + [CH2]N(C)C | 81.8 |
| methylthio | CSCC(C)F | [CH2]SC + C[CH]F | 83.1 |
| formyl | CC(F)CC=O | C[CH]F + [CH2]C=O | 83.8 |
| cyano | CC(F)CC#N | C[CH]F + [CH2]C#N | 83.9 |
| amino | CC(F)CN | C[CH]F + [CH2]N | 84.7 |
| mercapto | CC(F)CS | C[CH]F + [CH2]S | 85.2 |
| acetyl | CC(=O)CC(C)F | [CH2]C(C)=O + C[CH]F | 85.4 |
| acetamido | CC(=O)NCC(C)F | [CH2]NC(C)=O + C[CH]F | 86.0 |
| carboxy | CC(F)CC(=O)O | C[CH]F + [CH2]C(=O)O | 87.1 |
| methoxycarbonyl | COC(=O)CC(C)F | [CH2]C(=O)OC + C[CH]F | 87.2 |
| methoxy | COCC(C)F | [CH2]OC + C[CH]F | 87.3 |
| carbamoyl | CC(F)CC(N)=O | C[CH]F + [CH2]C(N)=O | 88.4 |
| cyclopropyl | CC(F)CC1CC1 | C[CH]F + [CH2]C1CC1 | 88.6 |
| hydroxy | CC(F)CO | C[CH]F + [CH2]O | 89.0 |
| chloro | CC(F)CCl | C[CH]F + [CH2]Cl | 89.1 |
| nitro | CC(F)C[N+](=O)[O-] | C[CH]F + [CH2][N+](=O)[O-] | 90.0 |
| tert-butyl | CC(F)CC(C)(C)C | C[CH]F + [CH2]C(C)(C)C | 90.1 |
| acetoxy | CC(=O)OCC(C)F | [CH2]OC(C)=O + C[CH]F | 90.1 |
| bromo | CC(F)CBr | C[CH]F + [CH2]Br | 90.4 |
| methyl | CCC(C)F | [CH2]C + C[CH]F | 90.9 |
| isopropyl | CC(C)CC(C)F | [CH2]C(C)C + C[CH]F | 91.0 |
| ethyl | CCCC(C)F | [CH2]CC + C[CH]F | 91.2 |
| aminomethyl | CC(F)CCN | C[CH]F + [CH2]CN | 91.7 |
| fluoro | CC(F)CF | C[CH]F + [CH2]F | 91.8 |
| H | CC(C)F | [CH3] + C[CH]F | 91.9 |
| hydroxymethyl | CC(F)CCO | C[CH]F + [CH2]CO | 92.1 |
| benzyl | CC(F)CCc1ccccc1 | C[CH]F + [CH2]Cc1ccccc1 | 92.3 |
| trifluoromethyl | CC(F)CC(F)(F)F | C[CH]F + [CH2]C(F)(F)F | 92.4 |
| methylsulfonyl | CC(F)CS(C)(=O)=O | C[CH]F + [CH2]S(C)(=O)=O | 93.9 |

Deprotonation enthalpy:

| substituent | molecule | product | deprotonation enthalpy (kcal/mol) |
| --- | --- | --- | --- |
| fluoro | OC(F)CCCl | [O-]C(F)CCCl | 349.5 |
| 4-cyanophenyl | N#Cc1ccc(C(O)CCCl)cc1 | N#Cc1ccc(C([O-])CCCl)cc1 | 350.7 |
| dimethylphosphino | CP(C)C(O)CCCl | CP(C)C([O-])CCCl | 355.7 |
| hydroxymethyl | OCC(O)CCCl | [O-]C(CO)CCCl | 356.9 |
| acetyl | CC(=O)C(O)CCCl | CC(=O)C([O-])CCCl | 359.6 |
| H | OCCCCl | [O-]CCCCl | 369.1 |

Proton affinity:

| substituent | molecule | product | proton affinity (kcal/mol) |
| --- | --- | --- | --- |
| cyano | N#CC1CCN(c2ccccc2)C(=O)C1 | N#CC1CCN(c2ccccc2)C(=[OH+])C1 | 220.1 |
| chloro | O=C1CC(Cl)CCN1c1ccccc1 | [OH+]=C1CC(Cl)CCN1c1ccccc1 | 220.4 |
| bromo | O=C1CC(Br)CCN1c1ccccc1 | [OH+]=C1CC(Br)CCN1c1ccccc1 | 220.6 |
| nitro | O=C1CC([N+](=O)[O-])CCN1c1ccccc1 | O=[N+]([O-])C1CCN(c2ccccc2)C(=[OH+])C1 | 220.6 |
| trifluoromethyl | O=C1CC(C(F)(F)F)CCN1c1ccccc1 | [OH+]=C1CC(C(F)(F)F)CCN1c1ccccc1 | 221.1 |
| mercapto | O=C1CC(S)CCN1c1ccccc1 | [OH+]=C1CC(S)CCN1c1ccccc1 | 222.7 |
| fluoro | O=C1CC(F)CCN1c1ccccc1 | [OH+]=C1CC(F)CCN1c1ccccc1 | 222.8 |
| acetamido | CC(=O)NC1CCN(c2ccccc2)C(=O)C1 | CC(=O)NC1CCN(c2ccccc2)C(=[OH+])C1 | 223.6 |
| acetoxy | CC(=O)OC1CCN(c2ccccc2)C(=O)C1 | CC(=O)OC1CCN(c2ccccc2)C(=[OH+])C1 | 224.8 |
| ethynyl | C#CC1CCN(c2ccccc2)C(=O)C1 | C#CC1CCN(c2ccccc2)C(=[OH+])C1 | 225.7 |
| methyl | CC1CCN(c2ccccc2)C(=O)C1 | CC1CCN(c2ccccc2)C(=[OH+])C1 | 225.8 |
| amino | NC1CCN(c2ccccc2)C(=O)C1 | NC1CCN(c2ccccc2)C(=[OH+])C1 | 225.9 |
| vinyl | C=CC1CCN(c2ccccc2)C(=O)C1 | C=CC1CCN(c2ccccc2)C(=[OH+])C1 | 226.0 |
| H | O=C1CCCCN1c1ccccc1 | [OH+]=C1CCCCN1c1ccccc1 | 226.0 |
| formyl | O=CC1CCN(c2ccccc2)C(=O)C1 | O=CC1CCN(c2ccccc2)C(=[OH+])C1 | 226.1 |
| hydroxy | O=C1CC(O)CCN1c1ccccc1 | OC1CCN(c2ccccc2)C(=[OH+])C1 | 226.3 |
| methylsulfonyl | CS(=O)(=O)C1CCN(c2ccccc2)C(=O)C1 | CS(=O)(=O)C1CCN(c2ccccc2)C(=[OH+])C1 | 226.4 |
| ethyl | CCC1CCN(c2ccccc2)C(=O)C1 | CCC1CCN(c2ccccc2)C(=[OH+])C1 | 226.5 |
| methylthio | CSC1CCN(c2ccccc2)C(=O)C1 | CSC1CCN(c2ccccc2)C(=[OH+])C1 | 226.8 |
| carboxy | O=C(O)C1CCN(c2ccccc2)C(=O)C1 | O=C(O)C1CCN(c2ccccc2)C(=[OH+])C1 | 227.0 |
| cyclopropyl | O=C1CC(C2CC2)CCN1c1ccccc1 | [OH+]=C1CC(C2CC2)CCN1c1ccccc1 | 227.2 |
| methoxy | COC1CCN(c2ccccc2)C(=O)C1 | COC1CCN(c2ccccc2)C(=[OH+])C1 | 227.3 |
| isopropyl | CC(C)C1CCN(c2ccccc2)C(=O)C1 | CC(C)C1CCN(c2ccccc2)C(=[OH+])C1 | 227.6 |
| aminomethyl | NCC1CCN(c2ccccc2)C(=O)C1 | NCC1CCN(c2ccccc2)C(=[OH+])C1 | 227.7 |
| tert-butyl | CC(C)(C)C1CCN(c2ccccc2)C(=O)C1 | CC(C)(C)C1CCN(c2ccccc2)C(=[OH+])C1 | 227.9 |
| dimethylamino | CN(C)C1CCN(c2ccccc2)C(=O)C1 | CN(C)C1CCN(c2ccccc2)C(=[OH+])C1 | 228.8 |
| methoxycarbonyl | COC(=O)C1CCN(c2ccccc2)C(=O)C1 | COC(=O)C1CCN(c2ccccc2)C(=[OH+])C1 | 228.8 |
| acetyl | CC(=O)C1CCN(c2ccccc2)C(=O)C1 | CC(=O)C1CCN(c2ccccc2)C(=[OH+])C1 | 228.8 |
| hydroxymethyl | O=C1CC(CO)CCN1c1ccccc1 | OCC1CCN(c2ccccc2)C(=[OH+])C1 | 229.9 |
| carbamoyl | NC(=O)C1CCN(c2ccccc2)C(=O)C1 | NC(=O)C1CCN(c2ccccc2)C(=[OH+])C1 | 230.5 |